Isomers of C16H30N4S2 (calculated, isolated molecules, 298.15 K, from a machine-learned potential, ±1.3 kJ/mol)

isomer	relative enthalpy (kJ/mol)
C[C@H]([C@@H]1CSCC[C@H]2NCNC[C@@H]12)[C@H]1NCC[C@H]2NCS[C@@H]12	15.9
C[C@H]([C@@H]1CSCC[C@H]2NCNC[C@H]12)[C@H]1NCC[C@@H]2NCS[C@H]12	11.7
C[C@H]([C@H]1CSCC[C@@H]2NCNC[C@@H]12)[C@@H]1NCC[C@@H]2NCS[C@H]12	7.9
C[C@H]([C@H]1CSCC[C@@H]2NCNC[C@@H]12)[C@H]1NCC[C@H]2NCS[C@H]12	0.0